# Calculated bond strengths (gas phase, 298.15 K, from a machine-learned potential, ±2 kJ/mol)

## CSc1ncc(O)cn1

bond: radicals formed; bond dissociation enthalpy (kJ/mol)
C-S: methyl radical, [CH3] + Oc1cnc([S])nc1; 319.4
O-H: CSc1ncc([O])cn1 + hydrogen atom, [H]; 353.0
C-S: C[S] + Oc1cn[c]nc1; 362.0
C-H: [CH2]Sc1ncc(O)cn1 + hydrogen atom, [H]; 396.4
C-H: CSc1n[c]c(O)cn1 + hydrogen atom, [H]; 440.8
C-O: CSc1nc[c]cn1 + hydroxyl radical, [OH]; 464.0

## CN(C)C=CCC(N)=O

C-N: methyl radical, [CH3] + C[N]C=CCC(N)=O; 273.3
C-C: [CH2]C=CN(C)C + N[C]=O; 301.2
C-H: CN(C)C=C[CH]C(N)=O + hydrogen atom, [H]; 328.1
C-H: [CH2]N(C)C=CCC(N)=O + hydrogen atom, [H]; 383.0
C-N: C[N]C + [CH]=CCC(N)=O; 405.1
C-N: CN(C)C=CC[C]=O + amino radical, [NH2]; 415.0
C-C: [CH]=CN(C)C + [CH2]C(N)=O; 415.3
C-H: CN(C)[C]=CCC(N)=O + hydrogen atom, [H]; 449.8
C-H: CN(C)C=[C]CC(N)=O + hydrogen atom, [H]; 459.7
N-H: CN(C)C=CCC([NH])=O + hydrogen atom, [H]; 471.4

## CCc1cccnc1OC(C)=O

C-C: methyl radical, [CH3] + [CH2]c1cccnc1OC(C)=O; 328.4
C-O: CCc1cccnc1[O] + acetyl radical, C[C]=O; 329.9
C-H: C[CH]c1cccnc1OC(C)=O + hydrogen atom, [H]; 368.2
C-C: CCc1cccnc1O[C]=O + methyl radical, [CH3]; 386.9
C-H: [CH2]C(=O)Oc1ncccc1CC + hydrogen atom, [H]; 412.9
C-O: CCc1[c]nccc1 + CC([O])=O; 413.4
C-H: [CH2]Cc1cccnc1OC(C)=O + hydrogen atom, [H]; 426.5
C-C: ethyl radical, [CH2]C + CC(=O)Oc1[c]cccn1; 437.7
C-H: CCc1cc[c]nc1OC(C)=O + hydrogen atom, [H]; 454.4
C-H: CCc1[c]ccnc1OC(C)=O + hydrogen atom, [H]; 470.7
C-H: CCc1c[c]cnc1OC(C)=O + hydrogen atom, [H]; 476.9

## Brc1cccc(C=CCC2CC2)c1

C-H: Brc1cccc(C=C[CH]C2CC2)c1 + hydrogen atom, [H]; 331.8
C-C: [CH2]C=Cc1cccc(Br)c1 + [CH]1CC1; 333.6
C-Br: bromine atom, [Br] + [c]1cccc(C=CCC2CC2)c1; 343.7
C-C: [CH]=Cc1cccc(Br)c1 + [CH2]C1CC1; 412.2
C-H: Brc1cccc([C]=CCC2CC2)c1 + hydrogen atom, [H]; 435.9
C-H: Brc1cccc(C=CC[C]2CC2)c1 + hydrogen atom, [H]; 446.8
C-H: Brc1cccc(C=[C]CC2CC2)c1 + hydrogen atom, [H]; 453.4
C-H: Brc1cccc(C=CCC2[CH]C2)c1 + hydrogen atom, [H]; 455.5
C-H: Brc1c[c]cc(C=CCC2CC2)c1 + hydrogen atom, [H]; 471.4
C-H: Brc1cc[c]c(C=CCC2CC2)c1 + hydrogen atom, [H]; 471.6
C-H: Brc1[c]c(C=CCC2CC2)ccc1 + hydrogen atom, [H]; 473.7
C-H: Brc1[c]ccc(C=CCC2CC2)c1 + hydrogen atom, [H]; 478.5
C-C: Brc1c[c]ccc1 + [CH]=CCC1CC1; 489.6